Conformers, calculated (isolated molecules, atoms numbered as in the SMILES, hydrogens last, ±0.1 kcal/mol):

O=C(N[C@]12CCCC[C@@H]1CNCC2)c1ccncn1:

conformer	shape	relative energy (kcal/mol)
1	O1-C2-N3-C4 -2°; C2-N3-C4-C5 -62°; O1-C2-C14-C15 -1°; N3 on C4 axial; C13 on C4 equatorial; C10 on C9 equatorial; N3 on C4 axial; C5 on C4 equatorial; C8 on C9 equatorial; hydrogen bond N3-H···N19 2.15 Å	0.00
2	O1-C2-N3-C4 -1°; C2-N3-C4-C5 -61°; O1-C2-C14-C15 0°; N3 on C4 axial; C13 on C4 equatorial; C10 on C9 equatorial; N3 on C4 axial; C5 on C4 equatorial; C8 on C9 equatorial; hydrogen bond N3-H···N19 2.15 Å	0.70
3	O1-C2-N3-C4 -2°; C2-N3-C4-C5 -62°; O1-C2-C14-C15 -2°; hydrogen bond N3-H···N19 2.15 Å	5.76
4	O1-C2-N3-C4 -2°; C2-N3-C4-C5 -60°; O1-C2-C14-C15 0°; hydrogen bond N3-H···N19 2.15 Å	6.21
5	O1-C2-N3-C4 0°; C2-N3-C4-C5 -157°; O1-C2-C14-C15 1°; hydrogen bond N3-H···N19 2.10 Å; hydrogen bond N11-H···O1 2.10 Å	7.72

O=C(N[C@]12CCCC[C@H]1CSCS2)C1CCC1:

conformer	shape	relative energy (kcal/mol)
1	O1-C2-N3-C4 8°; C2-N3-C4-C5 65°; O1-C2-C14-C15 -45°; N3 on C4 equatorial; S13 on C4 axial; C10 on C9 equatorial; N3 on C4 axial; C5 on C4 equatorial; C8 on C9 axial	0.00
2	O1-C2-N3-C4 11°; C2-N3-C4-C5 63°; O1-C2-C14-C15 -130°; N3 on C4 equatorial; S13 on C4 axial; C10 on C9 equatorial; N3 on C4 axial; C5 on C4 equatorial; C8 on C9 axial	0.74
3	O1-C2-N3-C4 5°; C2-N3-C4-C5 -56°; O1-C2-C14-C15 -129°; N3 on C4 equatorial; S13 on C4 axial; C10 on C9 equatorial; N3 on C4 axial; C5 on C4 equatorial; C8 on C9 axial	3.72
4	O1-C2-N3-C4 16°; C2-N3-C4-C5 -46°; O1-C2-C14-C15 -82°; N3 on C4 axial; S13 on C4 equatorial; C10 on C9 axial; N3 on C4 equatorial; C5 on C4 axial; C8 on C9 equatorial	4.81
5	O1-C2-N3-C4 170°; C2-N3-C4-C5 -54°; O1-C2-C14-C15 -61°; N3 on C4 equatorial; S13 on C4 axial; C10 on C9 equatorial; N3 on C4 axial; C5 on C4 equatorial; C8 on C9 axial	4.89